# Proton affinities (computed, gas phase, 298.15 K, ±2 kJ/mol)

## CC(=O)NCC(=O)C=CCBr

ion formed	atom	proton affinity (kJ/mol)
CC(=[OH+])NCC(=O)C=CCBr	O	902.4

## CC(=O)NCC(=O)C=CCC(F)(F)F

ion formed	atom	proton affinity (kJ/mol)
CC(=[OH+])NCC(=O)C=CCC(F)(F)F	O	901.5

## CC(=O)NCC(=O)C=CCC(N)=O

ion formed	atom	proton affinity (kJ/mol)
CC(=O)NCC(=O)C=CCC(N)=[OH+]	O	942.5
CC(=[OH+])NCC(=O)C=CCC(N)=O	O	928.6

## CC(=O)NCC(=O)C=CCCN

ion formed	atom	proton affinity (kJ/mol)
CC(=O)NCC(=O)C=CCC[NH3+]	N	994.9
CC(=[OH+])NCC(=O)C=CCCN	O	924.9

## CC(=O)NCC(=O)C=CCN

ion formed	atom	proton affinity (kJ/mol)
CC(=O)NCC(=O)C=CC[NH3+]	N	981.9
CC(=[OH+])NCC(=O)C=CCN	O	925.1

## CC(=O)NCC(=O)C=CCO

ion formed	atom	proton affinity (kJ/mol)
CC(=[OH+])NCC(=O)C=CCO	O	922.3
CC(=O)NCC(=O)C=CC[OH2+]	O	894.7